Geometry, calculated (isolated molecules, Å, at the energy minimum)

O=CC/C=C\C(=O)CF, C6H7FO2:

Rotational constants (GHz): 4.718, 0.667, 0.589

16
O=CC/C=C\C(=O)CF C6H7FO2
O -3.245 1.281 -1.245
C -2.132 1.568 -1.613
C -0.864 1.009 -1.026
C -1.103 0.023 0.068
C -0.166 -0.658 0.747
C 1.276 -0.513 0.496
O 1.755 0.243 -0.330
C 2.244 -1.349 1.313
F 1.605 -2.188 2.203
H -1.984 2.288 -2.436
H -0.248 1.845 -0.682
H -0.270 0.575 -1.835
H -2.144 -0.144 0.320
H -0.464 -1.350 1.519
H 2.843 -1.951 0.631
H 2.897 -0.680 1.870

C[Si](C)(C)ONc1nn(Cc2ccno2)nc1CN, C10H18N6O2Si:

Rotational constants (GHz): 0.453, 0.208, 0.165

37
C[Si](C)(C)ONc1nn(Cc2ccno2)nc1CN C10H18N6O2Si
C 2.297 -1.497 -3.341
Si 1.664 -1.799 -1.618
C 1.285 -3.595 -1.340
C 2.865 -1.144 -0.362
O 0.163 -1.078 -1.427
N 0.296 0.341 -1.561
C -0.073 0.988 -0.381
N 0.149 0.511 0.836
N -0.257 1.510 1.626
C -0.381 1.323 3.053
C -1.563 0.492 3.413
C -1.704 -0.807 3.772
C -3.106 -0.949 3.939
N -3.746 0.166 3.702
O -2.764 1.093 3.366
N -0.753 2.571 1.010
C -0.632 2.278 -0.282
C -1.034 3.200 -1.380
N -1.741 2.431 -2.412
H 2.458 -0.433 -3.515
H 3.246 -2.011 -3.501
H 1.590 -1.861 -4.088
H 0.556 -3.958 -2.065
H 2.185 -4.205 -1.433
H 0.874 -3.750 -0.342
H 3.840 -1.620 -0.478
H 2.997 -0.068 -0.479
H 2.505 -1.329 0.649
H -0.351 0.629 -2.290
H 0.523 0.834 3.407
H -0.462 2.313 3.494
H -0.933 -1.546 3.882
H -3.672 -1.819 4.222
H -0.146 3.629 -1.846
H -1.613 4.020 -0.951
H -2.639 2.126 -2.058
H -1.922 3.012 -3.220

CP(C)[C@H]1CCNC[C@H]1CCc1cnon1, C11H20N3OP:

Rotational constants (GHz): 0.677, 0.360, 0.266

36
CP(C)[C@H]1CCNC[C@H]1CCc1cnon1 C11H20N3OP
C -0.987 -1.380 2.021
P -1.691 -0.807 0.423
C -2.530 -2.365 -0.071
C -0.170 -0.932 -0.632
C -0.478 -0.863 -2.128
C 0.810 -1.046 -2.932
N 1.878 -0.122 -2.570
C 2.132 -0.106 -1.136
C 0.885 0.128 -0.269
C 0.381 1.570 -0.419
C 0.992 2.511 0.624
C 0.466 2.220 1.987
C -0.867 2.337 2.477
N -0.907 1.949 3.717
O 0.373 1.578 4.027
N 1.207 1.749 2.951
H -0.339 -0.621 2.457
H -1.801 -1.557 2.723
H -0.418 -2.304 1.898
H -3.326 -2.571 0.644
H -2.987 -2.260 -1.054
H -1.840 -3.211 -0.083
H 0.272 -1.917 -0.427
H -1.193 -1.637 -2.412
H -0.936 0.101 -2.372
H 0.615 -0.944 -4.000
H 1.185 -2.060 -2.768
H 1.646 0.808 -2.893
H 2.571 -1.070 -0.868
H 2.885 0.657 -0.929
H 1.179 -0.027 0.774
H 0.619 1.951 -1.415
H -0.707 1.607 -0.334
H 0.759 3.546 0.371
H 2.078 2.415 0.645
H -1.757 2.673 1.974

CP(C)[C@H]1CCNC[C@@H]1CCc1cnon1, C11H20N3OP:

Rotational constants (GHz): 0.715, 0.261, 0.210

36
CP(C)[C@H]1CCNC[C@@H]1CCc1cnon1 C11H20N3OP
C -1.122 -2.583 0.964
P -0.992 -1.556 -0.554
C -2.727 -1.662 -1.146
C -0.953 0.165 0.154
C -2.150 0.581 1.011
C -2.000 2.023 1.475
N -0.763 2.159 2.229
C 0.395 1.874 1.393
C 0.352 0.421 0.931
C 1.625 0.032 0.177
C 1.776 0.656 -1.213
C 2.967 0.106 -1.915
C 3.202 -1.228 -2.355
N 4.378 -1.299 -2.905
O 4.898 -0.037 -2.822
N 4.017 0.819 -2.209
H -1.289 -3.617 0.663
H -0.188 -2.547 1.522
H -1.939 -2.274 1.617
H -2.874 -2.635 -1.613
H -2.900 -0.900 -1.907
H -3.460 -1.543 -0.349
H -0.948 0.816 -0.731
H -3.078 0.484 0.446
H -2.222 -0.059 1.892
H -2.020 2.682 0.592
H -2.834 2.302 2.117
H -0.689 3.092 2.610
H 1.299 2.042 1.980
H 0.438 2.534 0.512
H 0.315 -0.185 1.842
H 2.492 0.310 0.782
H 1.660 -1.055 0.069
H 0.894 0.434 -1.815
H 1.879 1.739 -1.153
H 2.564 -2.092 -2.289

CN(/C=C/N)C[SiH3], C4H12N2Si:

Rotational constants (GHz): 6.397, 0.849, 0.779

19
CN(/C=C/N)C[SiH3] C4H12N2Si
C 0.132 1.275 -0.814
N 0.041 0.279 0.230
C 0.857 -0.850 0.029
C 1.729 -1.045 -0.970
N 2.500 -2.218 -1.126
C -1.343 -0.067 0.561
Si -2.229 1.258 1.563
H -0.187 0.882 -1.791
H 1.160 1.624 -0.900
H -0.499 2.124 -0.564
H 0.754 -1.603 0.802
H 1.853 -0.324 -1.765
H 3.470 -2.017 -1.317
H 2.447 -2.820 -0.317
H -1.918 -0.344 -0.337
H -1.329 -0.959 1.193
H -1.528 1.458 2.845
H -3.608 0.795 1.824
H -2.302 2.550 0.853

CN(/C=C\N)C[SiH3], C4H12N2Si:

Rotational constants (GHz): 2.950, 1.407, 1.057

19
CN(/C=C\N)C[SiH3] C4H12N2Si
C -1.270 -0.371 1.466
N -0.197 -0.223 0.498
C 1.071 -0.504 1.081
C 2.085 -0.936 0.323
N 1.991 -1.093 -1.059
C -0.237 1.093 -0.161
Si -1.505 1.133 -1.548
H -1.171 0.343 2.298
H -2.232 -0.203 0.987
H -1.257 -1.380 1.871
H 1.206 -0.336 2.144
H 3.059 -1.106 0.759
H 2.591 -1.809 -1.432
H 1.033 -1.212 -1.361
H 0.734 1.267 -0.628
H -0.387 1.905 0.566
H -1.546 2.484 -2.146
H -1.109 0.156 -2.582
H -2.862 0.791 -1.075